Tautomers, computed (isolated molecules, 298.15 K, ±0.013 to 0.03 eV):

tautomer A: tautomer B | ΔH (A to B) (eV) | ΔG (A to B) (eV)
N#Cc1ccc(C=CC=CC(N)=O)cc1: N#Cc1ccc(C=CC=CC(=N)O)cc1 | 0.467 | 0.505
NC(=O)C=CC=CB(O)O: N=C(O)C=CC=CB(O)O | 0.464 | 0.503
NC(=O)C=CC=CC=O: N=C(O)C=CC=CC=O | 0.463 | 0.513
NC(=O)C=CC=COc1ccccc1: N=C(O)C=CC=COc1ccccc1 | 0.472 | 0.523
NC=CC=CB(O)O: N=CCC=CB(O)O | 0.268 | 0.253
NC=CC=CC(F)(F)F: N=CCC=CC(F)(F)F | 0.239 | 0.227
NC=CC=CCCl: N=CCC=CCCl | 0.182 | 0.170
NC=CC=CCO: N=CCC=CCO | 0.173 | 0.156
NC=CC=CCl: N=CCC=CCl | 0.192 | 0.179
NC=CC=CF: N=CCC=CF | 0.152 | 0.134
NC=CC=COc1ccccc1: N=CCC=COc1ccccc1 | 0.143 | 0.129
NC=CC=Cc1ccc(Cl)cc1: N=CCC=Cc1ccc(Cl)cc1 | 0.200 | 0.191